# Vibrations of CC(=O)C/C(=C\CCl)C1CC1, C9H13ClO, computed (gas phase, harmonic)

Harmonic vibrations (cm^-1): 16, 36, 42, 64, 90, 131, 146, 192, 241, 286, 358, 425, 432, 464, 523, 559, 627, 714, 759, 800, 821, 840, 862, 895, 909, 945, 951, 998, 1033, 1053, 1074, 1087, 1131, 1133, 1166, 1190, 1205, 1207, 1227, 1261, 1278, 1344, 1368, 1396, 1424, 1466, 1472, 1474, 1486, 1506, 1515, 1724, 1778, 3035, 3042, 3080, 3108, 3112, 3138, 3146, 3156, 3164, 3167, 3183, 3236, 3249
Zero-point energy: 526.0 kJ/mol
Entropy at 298.15 K (vibrations below 60 cm^-1 counted as 60): 473.1 J/(mol K)
Rotational constants (GHz): 1.038, 0.633, 0.444